# Enthalpies of isomers, calculated (gas phase, 298.15 K, ±0.2 kcal/mol)

## C11H12F3N

isomer                        enthalpy above the lowest of these (kcal/mol)
CN(C)c1cccc(/C=C\C(F)(F)F)c1  3.9
CN(C)c1cccc(/C=C/C(F)(F)F)c1  0.0

## C6H12NO2P

isomer                             enthalpy above the lowest of these (kcal/mol)
CP(C)[C@@H]1CC[C@@H]1[N+](=O)[O-]  1.6
CP(C)[C@@H]1CC[C@H]1[N+](=O)[O-]   0.0

## C9H16O4

isomer                          enthalpy above the lowest of these (kcal/mol)
C[C@@H](C[C@@H]1CO1)OC(=O)CCCO  0.6
C[C@@H](C[C@H]1CO1)OC(=O)CCCO   0.0

## C4H9NOS

isomer                     enthalpy above the lowest of these (kcal/mol)
CO[N@@]1C[C@@H]1SC         35.8
COC[C@@H]1C[N@@]1S         18.0
C[N@@]1C[C@H]1[S@@](C)=O   15.3
C[S@@](=O)[C@H]1CCN1       6.3
C[S@@](=O)[C@@H]1C[C@H]1N  3.0
CS[C@@H]1C[N@@]1CO         0.0

## C14H16O2

isomer                               enthalpy above the lowest of these (kcal/mol)
O=C1O[C@@H](Cc2ccccc2)C[C@H]1C1CC1   0.8
O=C1O[C@@H](Cc2ccccc2)C[C@@H]1C1CC1  0.0

## C8H16NP

isomer                enthalpy above the lowest of these (kcal/mol)
C=C(C)C/C(=N/C)P(C)C  1.2
C=C(C)C/C(=N\C)P(C)C  0.0

## C7H15NO

isomer                   enthalpy above the lowest of these (kcal/mol)
CC[C@@H]1CCC[C@@H](N)O1  2.4
CC[C@@H]1CCC[C@H](N)O1   0.0

## C11H14BrN

isomer                          enthalpy above the lowest of these (kcal/mol)
Br[C@@H]1CCC[C@H](c2ccccc2)N1   5.5
Br[C@@H]1CCC[C@@H](c2ccccc2)N1  0.0